**Computed deprotonation enthalpies (gas phase, 298.15 K, machine-learned potential, ±0.02 eV)**

**CSC1CC(=O)N1**

ion formed: atom; deprotonation enthalpy (eV)
CSC1CC(=O)[N-]1: N; 15.206
CSC1[CH-]C(=O)N1: C; 15.847

**CSC(CCC(=O)O)=NO**

CSC(CCC(=O)[O-])=NO: O; 14.818
CSC(C[CH-]C(=O)O)=NO: C; 15.542

**CC1CC(S(C)(=O)=O)C(=O)O1**

CC1C[C-](S(C)(=O)=O)C(=O)O1: C; 14.840
[CH2-]S(=O)(=O)C1CC(C)OC1=O: C; 15.525

**N#Cc1cccc(S(=O)(=O)NCC2CC2)c1**

N#Cc1cccc(S(=O)(=O)[N-]CC2CC2)c1: N; 14.487

**CC#CCNC(=O)C(N)[SiH3]**

CC#CC[N-]C(=O)C(N)[SiH3]: N; 15.170
CC#CCNC(=O)[C-](N)[SiH3]: C; 15.612
CC#CCNC(=O)C([NH-])[SiH3]: N; 16.114

**CON1CCOC(S(C)(=O)=O)C1**

[CH2-]S(=O)(=O)C1CN(OC)CCO1: C; 15.729
CON1CCO[C-](S(C)(=O)=O)C1: C; 15.847